## Bond strengths, computed (gas phase, 298.15 K, some bonds left out, from a machine-learned potential, ±3 kJ/mol)

### CC(C)(C)c1cc[nH]c1

bond,radicals formed,bond dissociation enthalpy (kJ/mol)
C-C,methyl radical ([CH3]) + C[C](C)c1cc[nH]c1,324.0
C-C,tert-butyl radical (C[C](C)C) + [c]1cc[nH]c1,442.6
C-H,[CH2]C(C)(C)c1cc[nH]c1 + hydrogen atom ([H]),428.7
C-H,CC(C)(C)c1[c]c[nH]c1 + hydrogen atom ([H]),496.8
C-H,CC(C)(C)c1c[c][nH]c1 + hydrogen atom ([H]),499.3
N-H,CC(C)(C)C1=C[N]C=C1 + hydrogen atom ([H]),396.3
C-H,CC(C)(C)c1[c][nH]cc1 + hydrogen atom ([H]),499.5

### CC(C)(C)c1cc[nH]c1[Si](C)(C)CN

bond,radicals formed,bond dissociation enthalpy (kJ/mol)
C-C,methyl radical ([CH3]) + C[C](C)c1cc[nH]c1[Si](C)(C)CN,319.7
C-C,tert-butyl radical (C[C](C)C) + C[Si](C)(CN)c1[c]cc[nH]1,428.2
C-Si,CC(C)(C)c1[c][nH]cc1 + C[Si](C)CN,476.9
C-Si,C[Si](CN)c1[nH]ccc1C(C)(C)C + methyl radical ([CH3]),380.9
C-Si,C[Si](C)c1[nH]ccc1C(C)(C)C + [CH2]N,347.5
C-N,[CH2][Si](C)(C)c1[nH]ccc1C(C)(C)C + amino radical ([NH2]),351.0
C-H,[CH2]C(C)(C)c1cc[nH]c1[Si](C)(C)CN + hydrogen atom ([H]),426.6
C-H,CC(C)(C)c1[c]c[nH]c1[Si](C)(C)CN + hydrogen atom ([H]),493.4
C-H,CC(C)(C)c1c[c][nH]c1[Si](C)(C)CN + hydrogen atom ([H]),496.0
N-H,CC(C)(C)C1=C([Si](C)(C)CN)[N]C=C1 + hydrogen atom ([H]),412.5
C-H,[CH2][Si](C)(CN)c1[nH]ccc1C(C)(C)C + hydrogen atom ([H]),420.5
C-H,CC(C)(C)c1cc[nH]c1[Si](C)(C)[CH]N + hydrogen atom ([H]),372.1
N-H,CC(C)(C)c1cc[nH]c1[Si](C)(C)C[NH] + hydrogen atom ([H]),398.0

### CC(C)(C)c1ccc(C(=O)O)c(N=CC2Cc3nnsc3C2)c1

bond,radicals formed,bond dissociation enthalpy (kJ/mol)
C-C,methyl radical ([CH3]) + C[C](C)c1ccc(C(=O)O)c(N=CC2Cc3nnsc3C2)c1,315.4
C-C,tert-butyl radical (C[C](C)C) + O=C(O)c1cc[c]cc1N=CC1Cc2nnsc2C1,417.1
C-C,CC(C)(C)c1cc[c]c(N=CC2Cc3nnsc3C2)c1 + O=[C]O,446.2
C-O,CC(C)(C)c1ccc([C]=O)c(N=CC2Cc3nnsc3C2)c1 + hydroxyl radical ([OH]),458.4
C-N,CC(C)(C)c1c[c]c(C(=O)O)cc1 + [N]=CC1Cc2nnsc2C1,385.3
C-C,[CH]=Nc1cc(C(C)(C)C)ccc1C(=O)O + [CH]1Cc2nnsc2C1,376.4
C-H,[CH2]C(C)(C)c1ccc(C(=O)O)c(N=CC2Cc3nnsc3C2)c1 + hydrogen atom ([H]),428.6
C-H,CC(C)(C)c1[c]cc(C(=O)O)c(N=CC2Cc3nnsc3C2)c1 + hydrogen atom ([H]),469.4
C-H,CC(C)(C)c1c[c]c(C(=O)O)c(N=CC2Cc3nnsc3C2)c1 + hydrogen atom ([H]),478.6
O-H,CC(C)(C)c1ccc(C([O])=O)c(N=CC2Cc3nnsc3C2)c1 + hydrogen atom ([H]),459.2
C-H,CC(C)(C)c1ccc(C(=O)O)c(N=[C]C2Cc3nnsc3C2)c1 + hydrogen atom ([H]),412.5
C-H,CC(C)(C)c1ccc(C(=O)O)c(N=C[C]2Cc3nnsc3C2)c1 + hydrogen atom ([H]),331.6
C-H,CC(C)(C)c1ccc(C(=O)O)c(N=CC2[CH]c3nnsc3C2)c1 + hydrogen atom ([H]),376.3
C-H,CC(C)(C)c1ccc(C(=O)O)c(N=CC2[CH]c3snnc3C2)c1 + hydrogen atom ([H]),359.3
C-H,CC(C)(C)c1[c]c(N=CC2Cc3nnsc3C2)c(C(=O)O)cc1 + hydrogen atom ([H]),464.7

### CC(C)(C)c1ccc(CC(=O)c2cnc[nH]2)cc1

bond,radicals formed,bond dissociation enthalpy (kJ/mol)
C-C,methyl radical ([CH3]) + C[C](C)c1ccc(CC(=O)c2cnc[nH]2)cc1,317.4
C-C,tert-butyl radical (C[C](C)C) + O=C(Cc1cc[c]cc1)c1cnc[nH]1,413.2
C-C,CC(C)(C)c1cc[c]cc1 + [CH2]C(=O)c1cnc[nH]1,407.2
C-C,[CH2]c1ccc(C(C)(C)C)cc1 + O=[C]c1cnc[nH]1,312.6
C-C,CC(C)(C)c1ccc(C[C]=O)cc1 + [c]1cnc[nH]1,462.7
C-H,[CH2]C(C)(C)c1ccc(CC(=O)c2cnc[nH]2)cc1 + hydrogen atom ([H]),427.1
C-H,CC(C)(C)c1[c]cc(CC(=O)c2cnc[nH]2)cc1 + hydrogen atom ([H]),465.7
C-H,CC(C)(C)c1c[c]c(CC(=O)c2cnc[nH]2)cc1 + hydrogen atom ([H]),469.6
C-H,CC(C)(C)c1ccc([CH]C(=O)c2cnc[nH]2)cc1 + hydrogen atom ([H]),345.2
C-H,CC(C)(C)c1ccc(CC(=O)c2[c]nc[nH]2)cc1 + hydrogen atom ([H]),488.3
C-H,CC(C)(C)c1ccc(CC(=O)c2cn[c][nH]2)cc1 + hydrogen atom ([H]),490.5
N-H,CC(C)(C)c1ccc(CC(=O)C2=CN=C[N]2)cc1 + hydrogen atom ([H]),415.4

### CC(C)(C)c1ccc(O)c2oc(CC(=O)c3cccnc3)nc12

bond,radicals formed,bond dissociation enthalpy (kJ/mol)
C-C,methyl radical ([CH3]) + C[C](C)c1ccc(O)c2oc(CC(=O)c3cccnc3)nc12,318.9
C-C,tert-butyl radical (C[C](C)C) + O=C(Cc1nc2[c]ccc(O)c2o1)c1cccnc1,430.8
C-O,CC(C)(C)c1cc[c]c2oc(CC(=O)c3cccnc3)nc12 + hydroxyl radical ([OH]),469.0
C-C,CC(C)(C)c1ccc(O)c2o[c]nc12 + [CH2]C(=O)c1cccnc1,443.0
C-C,[CH2]c1nc2c(C(C)(C)C)ccc(O)c2o1 + O=[C]c1cccnc1,299.9
C-C,CC(C)(C)c1ccc(O)c2oc(C[C]=O)nc12 + [c]1cccnc1,415.0
C-H,CC(C)(C)c1[c]cc(O)c2oc(CC(=O)c3cccnc3)nc12 + hydrogen atom ([H]),468.4
C-H,CC(C)(C)c1c[c]c(O)c2oc(CC(=O)c3cccnc3)nc12 + hydrogen atom ([H]),480.1
O-H,CC(C)(C)c1ccc([O])c2oc(CC(=O)c3cccnc3)nc12 + hydrogen atom ([H]),355.5
C-H,CC(C)(C)c1ccc(O)c2oc([CH]C(=O)c3cccnc3)nc12 + hydrogen atom ([H]),360.6
C-H,CC(C)(C)c1ccc(O)c2oc(CC(=O)c3[c]ccnc3)nc12 + hydrogen atom ([H]),466.8
C-H,CC(C)(C)c1ccc(O)c2oc(CC(=O)c3c[c]cnc3)nc12 + hydrogen atom ([H]),473.9
C-H,CC(C)(C)c1ccc(O)c2oc(CC(=O)c3cc[c]nc3)nc12 + hydrogen atom ([H]),449.4
C-H,CC(C)(C)c1ccc(O)c2oc(CC(=O)c3[c]nccc3)nc12 + hydrogen atom ([H]),444.7

### CC(C)(C)c1ccc2c(B(O)O)cccc2c1

bond,radicals formed,bond dissociation enthalpy (kJ/mol)
C-C,methyl radical ([CH3]) + C[C](C)c1ccc2c(B(O)O)cccc2c1,316.2
C-C,tert-butyl radical (C[C](C)C) + OB(O)c1cccc2c[c]ccc12,414.5
C-B,CC(C)(C)c1ccc2[c]cccc2c1 + O[B]O,485.4
B-O,CC(C)(C)c1ccc2c([B]O)cccc2c1 + hydroxyl radical ([OH]),617.0
C-H,[CH2]C(C)(C)c1ccc2c(B(O)O)cccc2c1 + hydrogen atom ([H]),426.9
C-H,CC(C)(C)c1[c]cc2c(B(O)O)cccc2c1 + hydrogen atom ([H]),464.7
C-H,CC(C)(C)c1c[c]c2c(B(O)O)cccc2c1 + hydrogen atom ([H]),471.2
O-H,CC(C)(C)c1ccc2c(B([O])O)cccc2c1 + hydrogen atom ([H]),476.5
C-H,CC(C)(C)c1ccc2c(B(O)O)[c]ccc2c1 + hydrogen atom ([H]),458.8
C-H,CC(C)(C)c1ccc2c(B(O)O)c[c]cc2c1 + hydrogen atom ([H]),471.2
C-H,CC(C)(C)c1ccc2c(B(O)O)cc[c]c2c1 + hydrogen atom ([H]),471.6
C-H,CC(C)(C)c1[c]c2cccc(B(O)O)c2cc1 + hydrogen atom ([H]),467.2

### CC(C)(C)c1cccc(N=Cc2ccc3n[nH]nc3c2)c1

bond,radicals formed,bond dissociation enthalpy (kJ/mol)
C-C,methyl radical ([CH3]) + C[C](C)c1cccc(N=Cc2ccc3n[nH]nc3c2)c1,318.3
C-C,tert-butyl radical (C[C](C)C) + [c]1cccc(N=Cc2ccc3n[nH]nc3c2)c1,411.2
C-N,CC(C)(C)c1c[c]ccc1 + [N]=Cc1ccc2n[nH]nc2c1,390.5
C-C,[CH]=Nc1cccc(C(C)(C)C)c1 + [c]1ccc2n[nH]nc2c1,451.7
C-H,[CH2]C(C)(C)c1cccc(N=Cc2ccc3n[nH]nc3c2)c1 + hydrogen atom ([H]),428.6
C-H,CC(C)(C)c1[c]ccc(N=Cc2ccc3n[nH]nc3c2)c1 + hydrogen atom ([H]),468.2
C-H,CC(C)(C)c1c[c]cc(N=Cc2ccc3n[nH]nc3c2)c1 + hydrogen atom ([H]),470.4
C-H,CC(C)(C)c1cc[c]c(N=Cc2ccc3n[nH]nc3c2)c1 + hydrogen atom ([H]),472.8
C-H,CC(C)(C)c1cccc(N=[C]c2ccc3n[nH]nc3c2)c1 + hydrogen atom ([H]),411.2
C-H,CC(C)(C)c1cccc(N=Cc2[c]cc3n[nH]nc3c2)c1 + hydrogen atom ([H]),479.3
C-H,CC(C)(C)c1cccc(N=Cc2c[c]c3n[nH]nc3c2)c1 + hydrogen atom ([H]),478.5
N-H,CC(C)(C)c1cccc(N=Cc2ccc3c(c2)=N[N]N=3)c1 + hydrogen atom ([H]),428.6
C-H,CC(C)(C)c1cccc(N=Cc2[c]c3n[nH]nc3cc2)c1 + hydrogen atom ([H]),480.8
C-H,CC(C)(C)c1[c]c(N=Cc2ccc3n[nH]nc3c2)ccc1 + hydrogen atom ([H]),465.2

### CC(C)(C)c1cccc(N=Cc2nnno2)c1

bond,radicals formed,bond dissociation enthalpy (kJ/mol)
C-C,methyl radical ([CH3]) + C[C](C)c1cccc(N=Cc2nnno2)c1,317.5
C-C,tert-butyl radical (C[C](C)C) + [c]1cccc(N=Cc2nnno2)c1,414.5
C-N,CC(C)(C)c1c[c]ccc1 + [N]=Cc1nnno1,397.9
C-H,[CH2]C(C)(C)c1cccc(N=Cc2nnno2)c1 + hydrogen atom ([H]),427.7
C-H,CC(C)(C)c1[c]ccc(N=Cc2nnno2)c1 + hydrogen atom ([H]),468.8
C-H,CC(C)(C)c1c[c]cc(N=Cc2nnno2)c1 + hydrogen atom ([H]),471.4
C-H,CC(C)(C)c1cc[c]c(N=Cc2nnno2)c1 + hydrogen atom ([H]),472.7
C-H,CC(C)(C)c1cccc(N=[C]c2nnno2)c1 + hydrogen atom ([H]),418.6
C-H,CC(C)(C)c1[c]c(N=Cc2nnno2)ccc1 + hydrogen atom ([H]),466.6